Geometry, computed (isolated molecules, Å, at the energy minimum)

23
C10H11NO
H -2.2478 3.7669 -1.6055
H 2.2069 -3.4265 1.7941
C -0.8969 0.7083 -1.2011
H 0.9275 -2.0657 0.3485
C 2.5792 -2.0226 3.4337
C -1.2283 2.0243 -0.9075
C -2.4055 2.1643 -3.0203
H 3.6656 -2.1138 3.4119
H 2.3316 -1.0069 3.7270
C -2.0612 0.8439 -3.2950
H -0.9016 2.4702 0.0163
H -2.3794 0.3797 -4.2176
C 0.9179 -0.2666 1.5495
O -0.1570 -0.1101 -0.3774
C -1.3079 0.1122 -2.3891
H 1.2327 0.2085 2.4679
H 2.2215 -2.6966 4.2124
C 2.0032 -2.4102 2.1113
H -1.0322 -0.9137 -2.5865
H -2.9931 2.7330 -3.7259
C 1.2750 -1.6471 1.2802
C -1.9860 2.7423 -1.8293
N 0.2358 0.5262 0.8026

Structure: C/C=C\C=N/Oc1ccccc1

23
C10H11NO
C -0.9841 -0.2247 1.3133
H -0.8712 -1.2937 1.4619
H -1.8787 1.6283 1.9277
H 1.7793 2.7482 -3.1465
N -0.3653 0.3551 0.3512
H -3.1086 0.8249 3.7856
H -3.5878 -1.6718 3.7104
C 1.0475 1.2894 -1.7685
C 2.6141 -0.5283 -3.1925
C -2.5632 -1.2988 3.7245
H -2.2237 -1.3443 4.7597
C 1.8653 -0.9635 -2.1091
H 0.4407 1.9831 -1.2120
C 1.8064 1.7066 -2.8590
C 2.5883 0.8098 -3.5750
H 3.2190 -1.2380 -3.7388
C -1.8249 0.5771 2.1770
O 0.3825 -0.5910 -0.3536
H -1.9487 -1.9769 3.1393
H 1.8728 -1.9982 -1.7983
H 3.1704 1.1473 -4.4198
C -2.5163 0.1094 3.2277
C 1.0863 -0.0502 -1.4053

Structure: C/C=C\C=N\Oc1ccccc1

25
C7H13NO4
H -2.1907 -0.2884 1.4020
H 1.7390 -2.0788 -0.7073
C 1.9818 -1.5940 -1.6590
O -0.8691 0.9363 2.2733
O -0.5259 -1.3544 0.1729
H -0.6719 0.2959 -2.4581
C -0.0545 -2.2674 -2.7665
O -1.1834 3.1590 2.0330
C -1.8051 0.7113 1.2420
H 2.5414 -2.2975 -2.2739
H 0.5143 -2.9671 -3.3770
H 2.6229 -0.7350 -1.4622
H 0.7990 0.7773 -1.6469
H -0.4586 -2.8068 -1.9032
O -1.1766 0.8010 -0.0194
H -2.5695 1.4789 1.2486
C 0.1137 -0.0608 -1.7889
H 0.1000 1.7844 4.5147
C -0.6243 2.2431 2.5691
C -0.5408 -0.3250 -0.4432
N 0.8099 -1.1591 -2.3993
C 0.4166 2.3471 3.6394
H 0.5708 3.3889 3.8936
H 1.3447 1.9053 3.2830
H -0.8837 -1.8940 -3.3670

Structure: CC(=O)OCOC(=O)CN(C)C

17
C7H5N3O2
H 2.0425 0.7500 -2.7879
N -3.3715 -1.0080 1.6037
H 0.7393 -1.2421 -2.0495
H 1.3525 2.5828 1.0216
C 1.6092 0.7236 -1.7989
C 0.4960 0.6424 0.7614
C 0.8822 -0.3922 -1.3989
C 1.7752 1.7968 -0.9314
N -2.2404 -0.4615 1.0517
C 0.3356 -0.4047 -0.1291
O -0.3239 -1.5917 0.2398
N -3.3310 -2.2523 1.6697
C -1.5115 -1.5068 0.7876
H 0.0544 0.6023 1.7445
O -2.0649 -2.6559 1.1189
C 1.2216 1.7521 0.3438
H 2.3345 2.6653 -1.2470

Structure: c1ccc(Oc2nnno2)cc1